**Geometry (computed, gas phase, Å, at the energy minimum)**

**CO[C@]1(C(N)=O)CC[C@@](N)(F)C[C@H](OC(F)(F)F)O1, C9H14F4N2O4**

Rotational constants (GHz): 0.432, 0.332, 0.229

33
CO[C@]1(C(N)=O)CC[C@@](N)(F)C[C@H](OC(F)(F)F)O1 C9H14F4N2O4
C -0.854 0.045 -2.859
O -1.316 0.105 -1.515
C -0.714 -0.804 -0.650
C -0.844 -2.247 -1.208
N 0.300 -2.956 -1.278
O -1.935 -2.675 -1.528
C -1.479 -0.739 0.669
C -1.869 0.665 1.110
C -0.721 1.535 1.574
N -1.183 2.841 1.859
F -0.210 0.917 2.758
C 0.459 1.614 0.619
C 1.186 0.296 0.446
O 2.503 0.617 0.006
C 3.469 -0.243 0.365
F 3.628 -0.306 1.690
F 4.602 0.166 -0.171
F 3.238 -1.497 -0.047
O 0.680 -0.553 -0.552
H 0.224 0.191 -2.907
H -1.356 0.851 -3.385
H -1.124 -0.907 -3.319
H 1.178 -2.525 -1.057
H 0.256 -3.887 -1.649
H -0.905 -1.254 1.441
H -2.391 -1.311 0.505
H -2.567 0.584 1.945
H -2.376 1.174 0.294
H -1.978 2.823 2.482
H -0.456 3.410 2.270
H 1.178 2.317 1.040
H 0.128 1.990 -0.346
H 1.250 -0.235 1.397

**COC(=O)[C@H](N)[C@H]1CCC[C@H](CNc2nnno2)S1, C10H17N5O3S**

Rotational constants (GHz): 0.615, 0.169, 0.149

36
COC(=O)[C@H](N)[C@H]1CCC[C@H](CNc2nnno2)S1 C10H17N5O3S
C -3.115 -0.092 3.490
O -1.729 -0.228 3.151
C -1.054 0.928 3.102
O -1.545 2.004 3.327
C 0.384 0.705 2.678
N 1.160 1.859 3.077
C 0.383 0.363 1.168
C -0.107 1.501 0.285
C -0.120 1.128 -1.193
C 1.267 0.791 -1.732
C 1.941 -0.383 -1.027
C 1.275 -1.735 -1.289
N 1.293 -2.106 -2.696
C 0.212 -2.023 -3.474
N -0.996 -1.648 -3.109
N -1.718 -1.749 -4.263
N -1.059 -2.135 -5.241
O 0.308 -2.343 -4.751
S 2.092 -0.113 0.762
H -3.514 -1.099 3.487
H -3.217 0.361 4.472
H -3.624 0.527 2.756
H 0.744 -0.180 3.207
H 0.618 2.702 2.941
H 2.013 1.924 2.538
H -0.255 -0.513 1.035
H -1.117 1.778 0.597
H 0.530 2.374 0.444
H -0.798 0.289 -1.361
H -0.521 1.962 -1.769
H 1.197 0.564 -2.798
H 1.917 1.662 -1.632
H 2.980 -0.447 -1.360
H 0.235 -1.726 -0.974
H 1.791 -2.506 -0.719
H 2.150 -2.396 -3.130

**COC(=O)[C@H](N)[C@@H]1CCC[C@@H](CNc2nnno2)S1, C10H17N5O3S**

Rotational constants (GHz): 0.933, 0.137, 0.131

36
COC(=O)[C@H](N)[C@@H]1CCC[C@@H](CNc2nnno2)S1 C10H17N5O3S
C 2.650 4.258 -1.914
O 2.009 2.994 -2.131
C 2.156 2.114 -1.128
O 2.743 2.357 -0.106
C 1.447 0.813 -1.438
N 1.887 0.329 -2.737
C -0.080 1.016 -1.309
C -0.523 1.709 -0.021
C -0.259 0.892 1.238
C -1.002 -0.440 1.236
C -0.602 -1.337 0.075
C -1.362 -2.662 0.061
N -1.060 -3.493 1.212
C -1.856 -3.549 2.284
N -3.012 -2.944 2.441
N -3.409 -3.348 3.684
N -2.607 -4.108 4.250
O -1.492 -4.287 3.315
S -0.948 -0.564 -1.535
H 2.233 4.745 -1.037
H 3.717 4.115 -1.770
H 2.456 4.840 -2.807
H 1.786 0.111 -0.678
H 1.366 -0.509 -2.966
H 1.673 1.021 -3.445
H -0.400 1.612 -2.166
H -0.013 2.672 0.056
H -1.592 1.917 -0.101
H 0.814 0.723 1.354
H -0.573 1.472 2.106
H -0.801 -0.968 2.171
H -2.081 -0.270 1.190
H 0.469 -1.555 0.128
H -1.116 -3.223 -0.841
H -2.435 -2.475 0.062
H -0.183 -3.977 1.266

**C#Cc1cc([S@](C)=O)[nH]n1, C6H6N2OS**

Rotational constants (GHz): 3.617, 0.608, 0.551

16
C#Cc1cc([S@](C)=O)[nH]n1 C6H6N2OS
C -1.378 2.803 2.869
C -1.022 1.847 2.226
C -0.567 0.746 1.447
C 0.432 0.764 0.447
C 0.485 -0.541 0.013
S 1.454 -1.455 -1.159
C 0.704 -0.750 -2.631
O 0.947 -2.844 -1.036
N -0.418 -1.235 0.734
N -1.076 -0.480 1.618
H -1.699 3.634 3.445
H 1.013 1.604 0.114
H 1.171 -1.238 -3.484
H 0.905 0.320 -2.648
H -0.364 -0.951 -2.605
H -0.587 -2.224 0.648

**COC(CCc1ccccc1)(OC)C(C)C, C14H22O2**

Rotational constants (GHz): 0.931, 0.269, 0.254

38
COC(CCc1ccccc1)(OC)C(C)C C14H22O2
C 1.626 3.176 0.099
O 0.960 1.978 -0.257
C 0.781 1.044 0.790
C 0.018 -0.140 0.179
C -0.860 0.164 -1.039
C -1.589 -1.074 -1.482
C -1.052 -1.909 -2.461
C -1.708 -3.075 -2.844
C -2.914 -3.424 -2.248
C -3.460 -2.600 -1.269
C -2.801 -1.436 -0.892
O 0.084 1.643 1.867
C -1.228 2.087 1.586
C 2.119 0.616 1.415
C 3.141 0.188 0.369
C 1.931 -0.474 2.464
H 1.183 3.628 0.986
H 2.691 3.014 0.278
H 1.511 3.847 -0.747
H -0.584 -0.590 0.971
H 0.738 -0.902 -0.122
H -0.231 0.537 -1.846
H -1.578 0.951 -0.812
H -0.115 -1.639 -2.931
H -1.281 -3.707 -3.610
H -3.426 -4.328 -2.546
H -4.400 -2.862 -0.804
H -3.235 -0.795 -0.134
H -1.915 1.249 1.447
H -1.548 2.661 2.451
H -1.255 2.722 0.699
H 2.496 1.503 1.930
H 3.256 0.929 -0.419
H 2.858 -0.756 -0.099
H 4.110 0.036 0.844
H 1.590 -1.405 2.008
H 2.880 -0.681 2.959
H 1.207 -0.174 3.219

**CC(=O)OCN(C)/C=C\C(F)(F)F, C7H10F3NO2**

Rotational constants (GHz): 1.515, 0.387, 0.365

23
CC(=O)OCN(C)/C=C\C(F)(F)F C7H10F3NO2
C 0.710 -1.886 2.933
C -0.272 -1.563 1.850
O -0.676 -2.335 1.020
O -0.649 -0.265 1.910
C -1.535 0.180 0.859
N -0.838 0.666 -0.280
C -0.119 1.916 -0.106
C -0.571 -0.218 -1.291
C 0.246 -0.161 -2.361
C 1.218 0.878 -2.778
F 0.649 2.047 -3.147
F 2.120 1.194 -1.830
F 1.913 0.450 -3.840
H 1.672 -1.448 2.674
H 0.390 -1.453 3.877
H 0.813 -2.962 3.016
H -2.096 0.988 1.319
H -2.187 -0.640 0.576
H 0.892 1.762 0.271
H -0.669 2.525 0.608
H -0.069 2.452 -1.048
H -1.152 -1.126 -1.199
H 0.209 -1.002 -3.034